Computed enthalpies of isomers (gas phase, 298.15 K)

C9H15Br (±0.8 kJ/mol)

isomer,relative enthalpy (kJ/mol)
CC(C)(C)/C(=C/Br)C1CC1,0.0
CC(C)(C)/C(=C\Br)C1CC1,3.5

C12H10BrN (±3 kJ/mol)

isomer,relative enthalpy (kJ/mol)
Brc1ncccc1Cc1ccccc1,0.0
Brc1ccnc(Cc2ccccc2)c1,0.0
Brc1cc(Cc2ccccc2)ccn1,1.1
Brc1ccc(Cc2ccccc2)nc1,3.1